Enthalpies of isomers, calculated (isolated molecules, 298.15 K, ±1.3 kJ/mol)

C5H9BrO:

isomer,enthalpy above the lowest of these (kJ/mol)
BrC1CCOCC1,0
O[C@@H](Br)CC1CC1,62
OC[C@@H](Br)C1CC1,70
COC/C=C(/C)Br,88
BrCCC[C@@H]1CO1,96
COC/C=C/CBr,98

C15H22BrN3O3:

isomer,enthalpy above the lowest of these (kJ/mol)
CC(C)(C)Oc1cnc(O)c(C(=O)N[C@@H]2CCNC[C@@H]2Br)c1,0
CC(C)(C)Oc1cnc(O)c(C(=O)N[C@@H]2CCNC[C@H]2Br)c1,0

C4H7F2NO:

isomer,enthalpy above the lowest of these (kJ/mol)
NCO/C=C/C(F)F,0
NCO/C=C\C(F)F,7